**Isomers, calculated (gas phase, 298.15 K)**

C9H12N2O3 (±3 kJ/mol)

isomer: ΔH relative to the lowest isomer listed (kJ/mol)
CO[C@@](O)(Cc1ccncc1)C(N)=O: 0
CO/C(Cc1ccco1)=N/CC(N)=O: 87
NC[C@@H](NOc1ccccc1)C(=O)O: 150
O=C[C@@H]1CCN(CO)c2conc2C1: 232
N[C@@](O)(Cc1ccccc1)C[N+](=O)[O-]: 249

C6H10ClNO (±0.8 kJ/mol)

N[C@@H]1CCC(=O)[C@@H](Cl)C1: 0
N[C@@H]1CCC(=O)[C@H](Cl)C1: 5

C12H15NO3 (±3 kJ/mol)

C=C[C@@H](OC(=O)CCO)c1ccc(N)cc1: 0
C=C[C@@H](OC(=O)CCCO)c1ccncc1: 38

C6H12FNO (±0.8 kJ/mol)

NC[C@@H]1CCC[C@@H](F)O1: 0
NC[C@@H]1CCC[C@H](F)O1: 9

C7H8O4S (±2 kJ/mol)

COS(=O)(=O)c1cccc(O)c1: 0
CC(=O)c1cocc1S(C)(=O)=O: 64
C#CC(=O)CCC(=O)S(C)(=O)=O: 208

C17H30N2O3S (±1.4 kJ/mol)

C=C[C@@H](CO)[C@@H]1[C@@H](C)[C@@H](C(C)(C)CS)C[C@]1(/C=N/O)NC(C)=O: 0
C=C[C@@H](CO)[C@@H]1[C@H](C)[C@@H](C(C)(C)CS)C[C@@]1(/C=N/O)NC(C)=O: 6
C=C[C@@H](CO)[C@@H]1[C@@H](C)[C@H](C(C)(C)CS)C[C@@]1(/C=N\O)NC(C)=O: 11
C=C[C@@H](CO)[C@@H]1[C@H](C)[C@H](C(C)(C)CS)C[C@@]1(/C=N\O)NC(C)=O: 29

C13H25FSi (±1 kJ/mol)

C[Si](C)(CF)[C@@H]1CC[C@@H]2CCCCC[C@H]21: 0
C[Si](C)(CF)[C@@H]1CC[C@H]2CCCCC[C@H]21: 4
C[Si](C)(CF)[C@@H]1CC[C@@H]2CCCCC[C@@H]21: 11
C[Si](C)(CF)[C@@H]1CC[C@H]2CCCCC[C@@H]21: 11

C15H13FO (±1.1 kJ/mol)

COc1ccc(/C=C/c2cccc(F)c2)cc1: 0
COc1ccc(/C=C\c2cccc(F)c2)cc1: 13